**Computed bonds broken and formed (isolated molecules, 298.15 K, bond dissociation enthalpies in kJ/mol, ±2 kJ/mol)**

O=C(C=C(O)Br)CS + C -> CCS + O=CC=C(O)Br
Broken: C-C in O=C(C=C(O)Br)CS 343.1, C-H in C 438.0
Formed: C-C in CCS 350.0, C-H in O=CC=C(O)Br 395.2
ΔH = 781.1 - 745.2 = 35.9 kJ/mol

CSCC(=O)OCN + CCl -> COC(=O)CSC + NCCl
Broken: O-C in CSCC(=O)OCN 354.0, C-Cl in CCl 349.7
Formed: O-C in COC(=O)CSC 355.3, C-Cl in NCCl 342.8
ΔH = 703.7 - 698.1 = 5.6 kJ/mol

C#CC=C[N+](=O)[O-] + Br -> O=[N+]([O-])C=CBr + C#C
Broken: C-C in C#CC=C[N+](=O)[O-] 583.4, Br-H in Br 364.7
Formed: C-Br in O=[N+]([O-])C=CBr 335.2, C-H in C#C 557.2
ΔH = 948.1 - 892.4 = 55.7 kJ/mol